Geometry of CC(=O)[C@H]1CCN(F)C1, C6H10FNO (calculated, isolated molecules, Å, at the energy minimum)

Rotational constants (GHz): 3.478, 1.026, 0.993

19
C6H10FNO
C 0.81 1.05 0.91
C -1.25 1.62 0.08
H -1.58 -0.33 -0.84
C 0.26 -1.40 0.51
H -1.80 1.28 0.96
O -0.15 -1.51 1.65
H 0.51 0.72 1.90
H 0.02 -2.45 -1.33
H 1.57 -2.68 -0.55
H 1.29 -0.13 -0.87
F 0.60 2.77 -0.57
H -1.83 2.38 -0.43
H -0.62 0.78 -1.81
C -0.81 0.45 -0.80
H 0.13 -3.49 0.11
H 1.85 1.36 0.94
C 0.50 -0.04 -0.12
C 0.50 -2.59 -0.37
N -0.02 2.21 0.61